Electron affinities of radicals (computed, gas phase, 298.15 K, ±0.02 eV)

| radical | anion | electron affinity (eV) |
| --- | --- | --- |
| COCC1C[CH]C(=O)N1 | COCC1C[CH-]C(=O)N1 | 1.447 |
| CC(C)C1C[CH]C(=O)N1 | CC(C)C1C[CH-]C(=O)N1 | 1.459 |
| C=CC1C[CH]C(=O)N1 | C=CC1C[CH-]C(=O)N1 | 1.525 |
| C#CCC1C[CH]C(=O)N1 | C#CCC1C[CH-]C(=O)N1 | 1.560 |
| CP(C)C1C[CH]C(=O)N1 | CP(C)C1C[CH-]C(=O)N1 | 1.592 |
| C#CC1C[CH]C(=O)N1 | C#CC1C[CH-]C(=O)N1 | 1.665 |
| O=C1NC[C]1S | O=C1NC[C-]1S | 1.852 |
| O=C1NC[C]1C1CO1 | O=C1NC[C-]1C1CO1 | 1.969 |
| O=C1NC[C]1CO | O=C1NC[C-]1CO | 2.007 |
| O=C1NC[C]1[SiH3] | O=C1NC[C-]1[SiH3] | 2.188 |
| [O]CC1CNC1=O | O=C1NCC1C[O-] | 2.262 |
| O=C1NCC1[S] | O=C1NCC1[S-] | 2.458 |
| CC(C)C1CCC(=O)[N]1 | CC(C)C1CCC(=O)[N-]1 | 2.680 |
| CP(C)C1CCC(=O)[N]1 | CP(C)C1CCC(=O)[N-]1 | 2.690 |
| COCC1CCC(=O)[N]1 | COCC1CCC(=O)[N-]1 | 2.748 |
| C=CC1CCC(=O)[N]1 | C=CC1CCC(=O)[N-]1 | 2.760 |
| C#CCC1CCC(=O)[N]1 | C#CCC1CCC(=O)[N-]1 | 2.849 |
| C#CC1CCC(=O)[N]1 | C#CC1CCC(=O)[N-]1 | 2.902 |
| O=C1[N]CC1C1CO1 | O=C1[N-]CC1C1CO1 | 2.936 |
| O=C1[N]CC1[SiH3] | O=C1[N-]CC1[SiH3] | 2.941 |
| O=C1[N]CC1CO | O=C1[N-]CC1CO | 3.067 |
| O=C1[N]CC1CCl | O=C1[N-]CC1CCl | 3.095 |
| O=C1[N]CC1S | O=C1[N-]CC1S | 3.099 |
| [C]#CCC1CCC(=O)N1 | [C-]#CCC1CCC(=O)N1 | 3.346 |
| [C]#CC1CCC(=O)N1 | [C-]#CC1CCC(=O)N1 | 3.435 |
| O=C1[N]CC1[N+](=O)[O-] | O=C1[N-]CC1[N+](=O)[O-] | 3.592 |